Conformers, calculated (gas phase, atoms numbered as in the SMILES, hydrogens last, ±0.1 kcal/mol)

C#CCc1cc(C(F)(F)F)ccc1C(=O)OC:

conformer  shape                                                                              relative energy (kcal/mol)
1          C2-C3-C4-C5 -4°; C5-C6-C7-F8 85°; C12-C13-C14-O15 -170°; C13-C14-O16-C17 -179°     0.00
2          C2-C3-C4-C5 -113°; C5-C6-C7-F8 -83°; C12-C13-C14-O15 -147°; C13-C14-O16-C17 -178°  1.03
3          C2-C3-C4-C5 111°; C5-C6-C7-F8 158°; C12-C13-C14-O15 151°; C13-C14-O16-C17 179°     1.04
4          C2-C3-C4-C5 121°; C5-C6-C7-F8 -161°; C12-C13-C14-O15 -33°; C13-C14-O16-C17 176°    1.19

C#CCc1cc([C@@H](O)C(=O)c2nn[nH]n2)oc1C(C)(C)CC#N:

conformer  shape                                                                                                                                                           relative energy (kcal/mol)
1          C2-C3-C4-C5 95°; C5-C6-C7-O8 119°; C6-C7-O8-H29 116°; C6-C7-C9-O10 -122°; C7-C9-C11-N12 49°; hydrogen bond O8-H···O10 2.04 Å                                    0.00
2          C2-C3-C4-C5 91°; C5-C6-C7-O8 113°; C6-C7-O8-H29 117°; C6-C7-C9-O10 -122°; C7-C9-C11-N12 45°; hydrogen bond O8-H···O10 2.02 Å; hydrogen bond N14-H···N23 2.26 Å  0.27
3          C2-C3-C4-C5 -29°; C5-C6-C7-O8 118°; C6-C7-O8-H29 115°; C6-C7-C9-O10 -121°; C7-C9-C11-N12 46°; hydrogen bond O8-H···O10 2.04 Å                                   0.46
4          C2-C3-C4-C5 -107°; C5-C6-C7-O8 110°; C6-C7-O8-H29 109°; C6-C7-C9-O10 -114°; C7-C9-C11-N12 18°; hydrogen bond O8-H···O10 2.03 Å                                  3.01
5          C2-C3-C4-C5 14°; C5-C6-C7-O8 133°; C6-C7-O8-H29 67°; C6-C7-C9-O10 99°; C7-C9-C11-N12 -13°; hydrogen bond O8-H···N12 2.03 Å                                      3.48